**Reaction enthalpies from bond strengths (calculated, gas phase, 298.15 K, bond dissociation enthalpies in kcal/mol, from a machine-learned potential, ±0.4 kcal/mol)**

CC=C=CSC + N (ammonia) -> CSC=C=CCN + [H][H] (hydrogen); broken C-H in CC=C=CSC 88.3, N-H in N (ammonia) 107.2; formed C-N in CSC=C=CCN 72.8, H-H in [H][H] (hydrogen) 104.1; ΔH 195.5 - 176.9 = 18.6 kcal/mol